# Isomers (computed, isolated molecules, 298.15 K)

## C7H7NO3 (±0.9 kJ/mol)

isomer: enthalpy above the lowest of these (kJ/mol)
- CC(=O)O/N=C/c1ccco1: 6
- CC(=O)O/N=C\c1ccco1: 0

## C10H16O (±0.9 kJ/mol)

- CC#C[C@@H]1CC[C@@H](CCO)C1: 3
- CC#C[C@@H]1CC[C@H](CCO)C1: 0

## C13H19N3O2S (±3 kJ/mol)

- CSc1nncc(C(=O)O[C@@H]2CC[C@H]2CC(C)C)n1: 208
- O=S(=O)(N[C@@H]1C[C@@H]2CCCCC[C@H]21)c1cnccn1: 178
- COc1ncc(C[C@@H]2CNC[C@@H]3[C@H]2CN[C@H]3C=O)s1: 153
- O=C(Nc1cccc(NO)c1)N[C@@H]1CCCSCC1: 139
- O=S(=O)(N[C@@H]1CCCN1)c1cncc2c1CCCC2: 74
- Cn1cnc(OC(=O)[C@@H]2C[C@@H]3CNCC[C@H]3CS2)c1: 52
- O=C(Nc1cnsc1)N1CC[C@@H]2CCC[C@H](O)C[C@H]21: 12
- CC[C@@]1(C(=O)N[C@@H]2OCCc3[nH]cnc32)CCCS1: 0

## C10H16OS (±0.9 kJ/mol)

- C1C[C@@H]2CC[C@]23SCOC[C@H]3C1: 115
- C1C[C@@H]2CC[C@]23SCOC[C@@H]3C1: 48
- C1C[C@@H]2CC[C@@]23SCOC[C@H]3C1: 2
- C1C[C@@H]2CC[C@@]23SCOC[C@@H]3C1: 0